## Computed conformers (gas phase, atoms numbered as in the SMILES, hydrogens last, ±0.4 kJ/mol)

### C[S@](=O)CC(=N)CF

conformer,shape,energy above the lowest (kJ/mol)
1,C1-S2-C4-C5 60°; S2-C4-C5-N6 -99°; C4-C5-C7-F8 179°,0.00
2,C1-S2-C4-C5 177°; S2-C4-C5-N6 99°; C4-C5-C7-F8 -180°,5.96
3,C1-S2-C4-C5 -81°; S2-C4-C5-N6 89°; C4-C5-C7-F8 175°,8.52
4,C1-S2-C4-C5 54°; S2-C4-C5-N6 56°; C4-C5-C7-F8 45°; hydrogen bond N6-H···O3 2.28 Å,11.40
5,C1-S2-C4-C5 178°; S2-C4-C5-N6 -65°; C4-C5-C7-F8 42°,16.34

### C=C[C@H](CN)N/C=C/N

conformer,shape,energy above the lowest (kJ/mol)
1,C1-C2-C3-C4 -102°; C2-C3-C4-N5 -176°; C3-C4-N5-H16 170°; C2-C3-N6-C7 -79°; C3-N6-C7-C8 12°; hydrogen bond N6-H···N5 2.24 Å,0.00
2,C1-C2-C3-C4 -116°; C2-C3-C4-N5 -179°; C3-C4-N5-H16 -75°; C2-C3-N6-C7 -71°; C3-N6-C7-C8 -128°; hydrogen bond N6-H···N5 2.30 Å,1.87
3,C1-C2-C3-C4 -110°; C2-C3-C4-N5 175°; C3-C4-N5-H16 -71°; C2-C3-N6-C7 -68°; C3-N6-C7-C8 -11°,8.70
4,C1-C2-C3-C4 -110°; C2-C3-C4-N5 67°; C3-C4-N5-H16 179°; C2-C3-N6-C7 -66°; C3-N6-C7-C8 -127°,9.15
5,C1-C2-C3-C4 -92°; C2-C3-C4-N5 -57°; C3-C4-N5-H16 68°; C2-C3-N6-C7 -72°; C3-N6-C7-C8 6°,9.41